## Computed conformers (isolated molecules, atoms numbered as in the SMILES, hydrogens last, from a machine-learned potential, ±0.004 eV)

### N[C@H](Cc1ccc(C(F)(F)F)cc1)C1CCC1

| conformer | shape | relative energy (eV) |
| --- | --- | --- |
| 1 | H18-N1-C2-C3 -64°; N1-C2-C3-C4 63°; C2-C3-C4-C5 -97°; C6-C7-C8-F9 -159°; N1-C2-C14-C15 -173° | 0.000 |
| 2 | H18-N1-C2-C3 62°; N1-C2-C3-C4 60°; C2-C3-C4-C5 76°; C6-C7-C8-F9 -152°; N1-C2-C14-C15 -170° | 0.045 |
| 3 | H18-N1-C2-C3 -63°; N1-C2-C3-C4 175°; C2-C3-C4-C5 -69°; C6-C7-C8-F9 -86°; N1-C2-C14-C15 -62° | 0.052 |
| 4 | H18-N1-C2-C3 180°; N1-C2-C3-C4 64°; C2-C3-C4-C5 79°; C6-C7-C8-F9 146°; N1-C2-C14-C15 -70° | 0.053 |
| 5 | H18-N1-C2-C3 61°; N1-C2-C3-C4 -60°; C2-C3-C4-C5 -89°; C6-C7-C8-F9 -150°; N1-C2-C14-C15 -65° | 0.058 |

### N[C@H](Cc1ccc(Cl)cc1)Oc1ccccc1

| conformer | shape | relative energy (eV) |
| --- | --- | --- |
| 1 | H18-N1-C2-C3 180°; N1-C2-C3-C4 -56°; C2-C3-C4-C5 -83°; N1-C2-O11-C12 -68°; C2-O11-C12-C13 169° | 0.000 |
| 2 | H18-N1-C2-C3 61°; N1-C2-C3-C4 -58°; C2-C3-C4-C5 -84°; N1-C2-O11-C12 -162°; C2-O11-C12-C13 4° | 0.010 |
| 3 | H18-N1-C2-C3 178°; N1-C2-C3-C4 173°; C2-C3-C4-C5 -92°; N1-C2-O11-C12 -74°; C2-O11-C12-C13 -5° | 0.027 |
| 4 | H18-N1-C2-C3 -178°; N1-C2-C3-C4 85°; C2-C3-C4-C5 115°; N1-C2-O11-C12 -163°; C2-O11-C12-C13 2° | 0.051 |
| 5 | H18-N1-C2-C3 -179°; N1-C2-C3-C4 171°; C2-C3-C4-C5 -93°; N1-C2-O11-C12 -102°; C2-O11-C12-C13 127° | 0.053 |

### N[C@H](Cc1ccc(Cl)cc1)c1ccncc1

| conformer | shape | relative energy (eV) |
| --- | --- | --- |
| 1 | H17-N1-C2-C3 -177°; N1-C2-C3-C4 64°; C2-C3-C4-C5 -98°; N1-C2-C11-C12 -146° | 0.000 |
| 2 | H17-N1-C2-C3 -60°; N1-C2-C3-C4 177°; C2-C3-C4-C5 -85°; N1-C2-C11-C12 39° | 0.006 |
| 3 | H17-N1-C2-C3 60°; N1-C2-C3-C4 -63°; C2-C3-C4-C5 90°; N1-C2-C11-C12 28° | 0.019 |
| 4 | H17-N1-C2-C3 175°; N1-C2-C3-C4 174°; C2-C3-C4-C5 -83°; N1-C2-C11-C12 44° | 0.045 |
| 5 | H17-N1-C2-C3 178°; N1-C2-C3-C4 -67°; C2-C3-C4-C5 -94°; N1-C2-C11-C12 -150° | 0.046 |

### N[C@H](Cc1ccc(F)cc1)[C@H]1CO1

| conformer | shape | relative energy (eV) |
| --- | --- | --- |
| 1 | H14-N1-C2-C3 180°; N1-C2-C3-C4 63°; C2-C3-C4-C5 -99°; N1-C2-C11-C12 -144° | 0.000 |
| 2 | H14-N1-C2-C3 62°; N1-C2-C3-C4 60°; C2-C3-C4-C5 -101°; N1-C2-C11-C12 -25° | 0.009 |
| 3 | H14-N1-C2-C3 180°; N1-C2-C3-C4 176°; C2-C3-C4-C5 -76°; N1-C2-C11-C12 -145° | 0.013 |
| 4 | H14-N1-C2-C3 -56°; N1-C2-C3-C4 175°; C2-C3-C4-C5 -78°; N1-C2-C11-C12 -22° | 0.022 |
| 5 | H14-N1-C2-C3 -178°; N1-C2-C3-C4 -62°; C2-C3-C4-C5 -92°; N1-C2-C11-C12 -139° | 0.030 |

### N[C@H](Cc1ccc(F)cc1)c1ccc(F)cc1

| conformer | shape | relative energy (eV) |
| --- | --- | --- |
| 1 | H18-N1-C2-C3 -59°; N1-C2-C3-C4 61°; C2-C3-C4-C5 -100°; N1-C2-C11-C12 -149° | 0.000 |
| 2 | H18-N1-C2-C3 -178°; N1-C2-C3-C4 177°; C2-C3-C4-C5 -86°; N1-C2-C11-C12 -141° | 0.001 |
| 3 | H18-N1-C2-C3 59°; N1-C2-C3-C4 -64°; C2-C3-C4-C5 -88°; N1-C2-C11-C12 -154° | 0.027 |
| 4 | H18-N1-C2-C3 -64°; N1-C2-C3-C4 -67°; C2-C3-C4-C5 -95°; N1-C2-C11-C12 -147° | 0.045 |
| 5 | H18-N1-C2-C3 50°; N1-C2-C3-C4 -60°; C2-C3-C4-C5 94°; N1-C2-C11-C12 -166° | 0.074 |